## Enthalpies of isomers (calculated, isolated molecules, 298.15 K, ±0.01 eV)

### C8H12N4O2

isomer: relative enthalpy (eV)
- NCc1ccc(NN)c(O)c1/C=N\O: 0.204
- NCc1ccc(NN)c(O)c1/C=N/O: 0.000

### C18H28N2O

- C(#CN1CNC[C@@H]2CCCC[C@@H]21)[C@H]1CC[C@@H]2OCC[C@@H]2C1: 0.354
- C(#CN1CNC[C@@H]2CCCC[C@@H]21)[C@@H]1CC[C@@H]2OCC[C@H]2C1: 0.332
- C(#CN1CNC[C@@H]2CCCC[C@@H]21)[C@@H]1CC[C@@H]2OCC[C@@H]2C1: 0.176
- C(#CN1CNC[C@@H]2CCCC[C@@H]21)[C@@H]1CC[C@H]2OCC[C@@H]2C1: 0.000

### C9H13F3O

- FC(F)(F)[C@@H]1CCC[C@H]2OCC[C@H]12: 0.192
- FC(F)(F)[C@@H]1CCC[C@@H]2OCC[C@@H]21: 0.052
- FC(F)(F)[C@@H]1CCC[C@@H]2OCC[C@H]21: 0.029
- FC(F)(F)[C@@H]1CCC[C@H]2OCC[C@@H]12: 0.000

### C7H13NO2S

- CS[C@@H]1CCCC[C@@H]1[N+](=O)[O-]: 0.015
- CS[C@@H]1CCCC[C@H]1[N+](=O)[O-]: 0.000